**Conformers (computed, gas phase, atoms numbered as in the SMILES, hydrogens last, ±0.1 kcal/mol)**

C[Si](C)(C)CO/C=C\CCO

conformer  shape                                                                                           energy above the lowest (kcal/mol)
1          C1-Si2-C5-O6 -62°; Si2-C5-O6-C7 -180°; C5-O6-C7-C8 -178°; C7-C8-C9-C10 -79°; C8-C9-C10-O11 72°  0.00
2          C1-Si2-C5-O6 57°; Si2-C5-O6-C7 -178°; C5-O6-C7-C8 161°; C7-C8-C9-C10 -7°; C8-C9-C10-O11 70°     0.01
3          C1-Si2-C5-O6 64°; Si2-C5-O6-C7 89°; C5-O6-C7-C8 -173°; C7-C8-C9-C10 81°; C8-C9-C10-O11 -64°     1.00
4          C1-Si2-C5-O6 -61°; Si2-C5-O6-C7 89°; C5-O6-C7-C8 -165°; C7-C8-C9-C10 11°; C8-C9-C10-O11 -72°    1.56
5          C1-Si2-C5-O6 59°; Si2-C5-O6-C7 -179°; C5-O6-C7-C8 174°; C7-C8-C9-C10 107°; C8-C9-C10-O11 -179°  2.00

C[Si](C)(C)CO/C=C/O

conformer  shape                                                                          energy above the lowest (kcal/mol)
1          C1-Si2-C5-O6 60°; Si2-C5-O6-C7 180°; C5-O6-C7-C8 0°; C7-C8-O9-H23 0°           0.00
2          C1-Si2-C5-O6 -179°; Si2-C5-O6-C7 -180°; C5-O6-C7-C8 2°; C7-C8-O9-H23 141°      0.53
3          C1-Si2-C5-O6 180°; Si2-C5-O6-C7 -180°; C5-O6-C7-C8 -133°; C7-C8-O9-H23 0°      1.03
4          C1-Si2-C5-O6 -179°; Si2-C5-O6-C7 -178°; C5-O6-C7-C8 -140°; C7-C8-O9-H23 -159°  1.65
5          C1-Si2-C5-O6 172°; Si2-C5-O6-C7 89°; C5-O6-C7-C8 0°; C7-C8-O9-H23 -3°          2.32

C[Si](C)(C)CO/C=C/Oc1ccccc1

conformer  shape                                                                                           energy above the lowest (kcal/mol)
1          C1-Si2-C5-O6 61°; Si2-C5-O6-C7 -179°; C5-O6-C7-C8 3°; C7-C8-O9-C10 133°; C8-O9-C10-C11 -16°     0.00
2          C1-Si2-C5-O6 58°; Si2-C5-O6-C7 176°; C5-O6-C7-C8 139°; C7-C8-O9-C10 -135°; C8-O9-C10-C11 19°    1.73
3          C1-Si2-C5-O6 -56°; Si2-C5-O6-C7 -175°; C5-O6-C7-C8 175°; C7-C8-O9-C10 132°; C8-O9-C10-C11 -15°  1.80
4          C1-Si2-C5-O6 178°; Si2-C5-O6-C7 98°; C5-O6-C7-C8 -3°; C7-C8-O9-C10 132°; C8-O9-C10-C11 163°     1.81

C[Si](C)(C)CO/C=C\Oc1ccccc1

conformer  shape                                                                                            energy above the lowest (kcal/mol)
1          C1-Si2-C5-O6 -59°; Si2-C5-O6-C7 180°; C5-O6-C7-C8 -156°; C7-C8-O9-C10 57°; C8-O9-C10-C11 -161°   0.00
2          C1-Si2-C5-O6 -59°; Si2-C5-O6-C7 -178°; C5-O6-C7-C8 165°; C7-C8-O9-C10 -59°; C8-O9-C10-C11 159°   0.06
3          C1-Si2-C5-O6 -58°; Si2-C5-O6-C7 -172°; C5-O6-C7-C8 -14°; C7-C8-O9-C10 126°; C8-O9-C10-C11 -15°   0.51
4          C1-Si2-C5-O6 -177°; Si2-C5-O6-C7 179°; C5-O6-C7-C8 -166°; C7-C8-O9-C10 -148°; C8-O9-C10-C11 22°  0.58

C[Si](C)(C)CO/C=C/c1ccco1

conformer  shape                                                                         energy above the lowest (kcal/mol)
1          C1-Si2-C5-O6 -180°; Si2-C5-O6-C7 -180°; C5-O6-C7-C8 0°; C7-C8-C9-C10 180°     0.00
2          C1-Si2-C5-O6 60°; Si2-C5-O6-C7 180°; C5-O6-C7-C8 0°; C7-C8-C9-C10 0°          1.37
3          C1-Si2-C5-O6 -59°; Si2-C5-O6-C7 -179°; C5-O6-C7-C8 -178°; C7-C8-C9-C10 -178°  1.70
4          C1-Si2-C5-O6 -76°; Si2-C5-O6-C7 87°; C5-O6-C7-C8 1°; C7-C8-C9-C10 178°        1.79
5          C1-Si2-C5-O6 100°; Si2-C5-O6-C7 -76°; C5-O6-C7-C8 -5°; C7-C8-C9-C10 -177°     1.79

C[Si](C)(C)CO/C=C\c1ccco1

conformer  shape                                                                       energy above the lowest (kcal/mol)
1          C1-Si2-C5-O6 -180°; Si2-C5-O6-C7 177°; C5-O6-C7-C8 -180°; C7-C8-C9-C10 0°   0.00
2          C1-Si2-C5-O6 54°; Si2-C5-O6-C7 88°; C5-O6-C7-C8 -161°; C7-C8-C9-C10 -3°     0.77
3          C1-Si2-C5-O6 -179°; Si2-C5-O6-C7 -94°; C5-O6-C7-C8 158°; C7-C8-C9-C10 6°    0.79
4          C1-Si2-C5-O6 57°; Si2-C5-O6-C7 -180°; C5-O6-C7-C8 175°; C7-C8-C9-C10 -179°  1.93